**Calculated torsional energies (gas phase, the rest relaxed at each angle, atoms numbered as in the SMILES, hydrogens last, from a machine-learned potential, ±0.004 eV)**

CC(=O)/C=C/c1cccs1:

C1-C2-C4-C5 angle (degrees): torsional energy (eV)
0: 0.000
15: 0.014
30: 0.056
45: 0.115
60: 0.186
75: 0.263
90: 0.304
105: 0.266
120: 0.188
135: 0.113
150: 0.056
165: 0.022
180: 0.012
195: 0.022
210: 0.056
225: 0.113
240: 0.188
255: 0.266
270: 0.304
285: 0.263
300: 0.186
315: 0.115
330: 0.056
345: 0.014

C[C@@H](C#N)P(C)C:

C1-C2-P5-C6 angle (degrees): torsional energy (eV)
0: 0.266
15: 0.274
30: 0.224
45: 0.148
60: 0.088
75: 0.067
90: 0.087
105: 0.135
120: 0.171
135: 0.157
150: 0.099
165: 0.035
180: 0.000
195: 0.010
210: 0.066
225: 0.153
240: 0.229
255: 0.248
270: 0.205
285: 0.149
300: 0.123
315: 0.130
330: 0.159
345: 0.211

C[Si](C)(C)c1ccon1:

C1-Si2-C5-C6 angle (degrees): torsional energy (eV)
0: 0.006
15: 0.005
30: 0.003
45: 0.001
60: 0.000
75: 0.001
90: 0.004
105: 0.006
120: 0.006
135: 0.006
150: 0.003
165: 0.001
180: 0.000
195: 0.001
210: 0.003
225: 0.006
240: 0.006
255: 0.006
270: 0.004
285: 0.001
300: 0.000
315: 0.001
330: 0.003
345: 0.005